# Geometry and vibrations of O=C(/C=C/Cc1ccccc1)OCCl, C11H11ClO2 (computed, isolated molecules, Å, at the energy minimum)

25
O=C(/C=C/Cc1ccccc1)OCCl
O 0.74 1.78 3.77
C 0.20 1.14 2.91
C 0.91 0.32 1.92
C 0.30 -0.46 1.02
C 1.03 -1.31 0.02
C 0.63 -0.96 -1.39
C 1.01 0.27 -1.94
C 0.65 0.61 -3.23
C -0.12 -0.27 -4.00
C -0.51 -1.49 -3.46
C -0.14 -1.83 -2.16
O -1.15 1.11 2.74
C -1.89 1.79 3.73
Cl -2.18 0.74 5.13
H 1.99 0.38 1.98
H -0.78 -0.49 0.99
H 0.79 -2.36 0.21
H 2.10 -1.19 0.16
H 1.60 0.96 -1.34
H 0.96 1.56 -3.65
H -0.40 -0.01 -5.01
H -1.10 -2.18 -4.04
H -0.44 -2.78 -1.74
H -2.85 2.03 3.29
H -1.36 2.66 4.08

Harmonic vibrations (cm^-1): 14, 21, 38, 48, 82, 138, 164, 194, 273, 295, 338, 353, 410, 435, 485, 531, 580, 628, 703, 710, 714, 755, 766, 820, 840, 859, 880, 930, 939, 988, 1006, 1010, 1019, 1029, 1050, 1089, 1095, 1108, 1172, 1186, 1200, 1226, 1276, 1284, 1300, 1325, 1335, 1350, 1364, 1380, 1481, 1485, 1490, 1533, 1634, 1653, 1694, 1798, 3040, 3090, 3126, 3170, 3172, 3178, 3187, 3195, 3196, 3207, 3208
Zero-point energy: 123.3 kcal/mol
Entropy at 298.15 K (vibrations below 60 cm^-1 counted as 60): 489.0 J/(mol K)
Rotational constants (GHz): 1.449, 0.206, 0.201